**Computed bond lengths and angles of Cc1ccc(-c2cc(P(C)C)on2)cc1 (isolated molecules, atoms numbered as in the SMILES, hydrogens last)**

bond: length (Å)
C1-C2: 1.502
C2:C3: 1.393
C3:C4: 1.390
C4:C5: 1.394
C5-C6: 1.468
C6:C7: 1.427
C7:C8: 1.357
C8-P9: 1.817
P9-C10: 1.837
P9-C11: 1.837
C8:O12: 1.354
O12:N13: 1.389
C5:C14: 1.397
C14:C15: 1.386
C15:C2: 1.396
N13:C6: 1.314

angle: value (degrees)
C1-C2-C3: 121.0
C1-C2-C15: 120.8
C3-C2-C15: 118.1
C2-C3-C4: 121.0
C3-C4-C5: 120.6
C4-C5-C6: 120.5
C4-C5-C14: 118.8
C6-C5-C14: 120.7
C5-C6-C7: 128.6
C5-C6-N13: 120.6
C7-C6-N13: 110.8
C6-C7-C8: 104.6
C7-C8-P9: 131.0
C7-C8-O12: 109.1